# Calculated isomers (isolated molecules, 298.15 K)

## C13H18N2O3S (±0.3 kcal/mol)

isomer: ΔH relative to the lowest isomer listed (kcal/mol)
C[C@H](Nc1ccc2sncc2c1)[C@@H](CO)COCO: 1.7
C[C@H](Nc1ccc2sncc2c1)[C@H](CO)COCO: 0.0

## C8H16 (±0.18 kcal/mol)

C[C@H]1CCC[C@H](C)C1: 1.9
C[C@H]1CCC[C@@H](C)C1: 0.0

## C6H11NO2 (±0.19 kcal/mol)

CC/C=C(/O)CC(N)=O: 2.1
CC/C=C(\O)CC(N)=O: 0.0

## C15H21NO (±0.7 kcal/mol)

C=C[C@H](N/C=C\c1ccc(OC)cc1)C(C)C: 8.1
C=C[C@H](OC/C=C/C(C)C)c1ccc(N)cc1: 4.8
CO/C(Cc1ccc(C)cc1)=N/CC1CCC1: 0.0

## C8H15NO2 (±0.5 kcal/mol)

COC/C=C\C(=O)CN(C)C: 51.1
OC[C@H]1CN(C2CC2)CCO1: 47.2
COC(=O)CC(C)(C)[C@H]1CN1: 26.7
CC(=O)[C@H](CC=O)CN(C)C: 25.6
CC(=O)C1CCN(CO)CC1: 14.5
CC(=O)N[C@H]1COC[C@H](C)C1: 0.0

## C15H21FN4O2 (±0.3 kcal/mol)

O[C@H]([C@H]1CCc2nnc(F)nc21)[C@]12NCCCC[C@@H]1CCO2: 7.6
O[C@H]([C@H]1CCc2nnc(F)nc21)[C@@]12NCCCC[C@H]1CCO2: 7.1
O[C@H]([C@@H]1CCc2nnc(F)nc21)[C@]12NCCCC[C@H]1CCO2: 3.2
O[C@H]([C@H]1CCc2nnc(F)nc21)[C@@]12NCCCC[C@@H]1CCO2: 0.0